Bonds broken and formed (calculated, gas phase, 298.15 K, bond dissociation enthalpies in kJ/mol, ±2 kJ/mol):

C#CCCc1cccc(OC)c1 + C -> COC + C#CCCc1ccccc1: ΔH 44 kJ/mol
  broken: O-C in C#CCCc1cccc(OC)c1 426, C-H in C 438
  formed: O-C in COC 349, C-H in C#CCCc1ccccc1 471